Conformers, calculated (isolated molecules, atoms numbered as in the SMILES, hydrogens last, ±0.4 kJ/mol)

N#C[C@H](N)C(=O)NCC(F)(F)F

conformer: shape, energy above the lowest (kJ/mol)
1: C2-C3-N4-H14 77°; C2-C3-C5-O6 -38°; C3-C5-N7-C8 175°; C5-N7-C8-C9 -107°; N7-C8-C9-F10 61°, 0.00
2: C2-C3-N4-H14 -44°; C2-C3-C5-O6 -36°; C3-C5-N7-C8 179°; C5-N7-C8-C9 109°; N7-C8-C9-F10 179°, 0.23
3: C2-C3-N4-H14 40°; C2-C3-C5-O6 -81°; C3-C5-N7-C8 178°; C5-N7-C8-C9 -109°; N7-C8-C9-F10 60°, 2.56
4: C2-C3-N4-H14 -58°; C2-C3-C5-O6 165°; C3-C5-N7-C8 -179°; C5-N7-C8-C9 -103°; N7-C8-C9-F10 60°, 3.34

18
N#C[C@H](N)C(=O)NCC(F)(F)F conformer 1, 0.00 kJ/mol
N -0.900 0.142 -4.082
C -0.334 0.184 -3.075
C 0.448 0.126 -1.829
N 1.212 -1.104 -1.677
C -0.479 0.400 -0.633
O -1.367 1.221 -0.703
N -0.171 -0.325 0.467
C -0.861 -0.120 1.707
C 0.015 0.590 2.714
F 0.397 1.792 2.287
F -0.634 0.746 3.869
F 1.127 -0.115 2.966
H 1.147 0.964 -1.838
H 2.035 -1.084 -2.262
H 0.659 -1.900 -1.968
H 0.614 -0.953 0.396
H -1.734 0.499 1.515
H -1.172 -1.065 2.148

18
N#C[C@H](N)C(=O)NCC(F)(F)F conformer 2, 0.23 kJ/mol
N 1.189 -2.842 -2.563
C 0.885 -2.404 -1.537
C 0.381 -1.905 -0.247
N -1.062 -2.026 -0.095
C 0.873 -0.464 -0.026
O 1.968 -0.108 -0.402
N -0.002 0.301 0.666
C 0.292 1.670 0.978
C -0.562 2.613 0.162
F -0.297 3.880 0.486
F -1.867 2.400 0.389
F -0.359 2.468 -1.145
H 0.857 -2.492 0.540
H -1.530 -1.728 -0.941
H -1.321 -2.989 0.064
H -0.890 -0.115 0.900
H 0.109 1.885 2.030
H 1.336 1.859 0.741

18
N#C[C@H](N)C(=O)NCC(F)(F)F conformer 3, 2.56 kJ/mol
N -1.303 -1.455 -3.431
C -0.702 -0.716 -2.777
C 0.102 0.195 -1.956
N 1.419 -0.397 -1.735
C -0.647 0.439 -0.630
O -1.551 1.243 -0.568
N -0.207 -0.330 0.390
C -0.767 -0.215 1.705
C 0.215 0.427 2.659
F 0.564 1.652 2.270
F 1.341 -0.297 2.750
F -0.309 0.514 3.882
H 0.115 1.164 -2.460
H 1.757 -0.842 -2.577
H 2.081 0.324 -1.482
H 0.580 -0.931 0.202
H -1.035 -1.189 2.110
H -1.652 0.414 1.648

18
N#C[C@H](N)C(=O)NCC(F)(F)F conformer 4, 3.34 kJ/mol
N 1.881 1.260 -2.290
C 1.008 0.506 -2.207
C -0.078 -0.454 -1.983
N -1.261 -0.074 -2.731
C -0.353 -0.680 -0.480
O -1.383 -1.233 -0.156
N 0.612 -0.295 0.389
C 0.445 -0.479 1.805
C 0.087 0.819 2.494
F -1.049 1.335 2.029
F -0.050 0.625 3.806
F 1.046 1.738 2.315
H 0.266 -1.421 -2.358
H -1.555 0.856 -2.455
H -2.005 -0.704 -2.455
H 1.394 0.242 0.052
H -0.364 -1.186 1.966
H 1.359 -0.855 2.259

CC(=O)[C@H]1COC(=O)[C@H]1S

1: C1-C2-C4-C5 179°; C7-C9-S10-H18 -55°, 0.00
2: C1-C2-C4-C5 177°; C7-C9-S10-H18 66°, 2.62
3: C1-C2-C4-C5 -51°; C7-C9-S10-H18 -28°, 5.48
4: C1-C2-C4-C5 153°; C7-C9-S10-H18 -24°, 6.67
5: C1-C2-C4-C5 35°; C7-C9-S10-H18 177°, 7.92

18
CC(=O)[C@H]1COC(=O)[C@H]1S conformer 1, 0.00 kJ/mol
C 2.439 -0.369 0.009
C 1.142 -0.854 -0.575
O 0.997 -1.973 -1.013
C 0.003 0.150 -0.619
C -1.283 -0.390 -1.231
O -2.322 0.468 -0.726
C -1.923 1.075 0.411
O -2.622 1.806 1.049
C -0.492 0.672 0.731
S -0.548 -0.671 1.965
H 3.164 -1.176 0.013
H 2.818 0.465 -0.584
H 2.281 -0.005 1.024
H 0.349 1.016 -1.190
H -1.306 -0.334 -2.314
H -1.473 -1.412 -0.911
H 0.066 1.516 1.122
H -1.290 0.017 2.840

18
CC(=O)[C@H]1COC(=O)[C@H]1S conformer 2, 2.62 kJ/mol
C -1.604 -1.452 1.152
C -0.846 -0.156 1.163
O -0.607 0.456 2.180
C -0.404 0.380 -0.186
C 0.296 1.732 -0.117
O 1.103 1.803 -1.304
C 1.319 0.568 -1.816
O 1.951 0.373 -2.808
C 0.636 -0.466 -0.928
S 1.860 -1.292 0.132
H -1.014 -2.223 0.657
H -2.531 -1.331 0.591
H -1.826 -1.756 2.169
H -1.286 0.457 -0.829
H -0.388 2.573 -0.129
H 0.934 1.805 0.762
H 0.218 -1.256 -1.545
H 2.188 -0.214 0.855

18
CC(=O)[C@H]1COC(=O)[C@H]1S conformer 3, 5.48 kJ/mol
C -1.573 0.156 -1.161
C -1.465 0.341 0.329
O -2.363 0.817 0.986
C -0.190 -0.116 1.035
C 0.196 -1.557 0.683
O 1.036 -1.474 -0.482
C 1.541 -0.227 -0.608
O 2.249 0.104 -1.511
C 1.072 0.615 0.570
S 0.880 2.365 0.172
H -2.544 0.513 -1.490
H -1.451 -0.893 -1.432
H -0.788 0.718 -1.666
H -0.365 0.003 2.101
H -0.652 -2.188 0.430
H 0.763 -2.020 1.489
H 1.837 0.502 1.342
H 1.818 2.339 -0.785

18
CC(=O)[C@H]1COC(=O)[C@H]1S conformer 4, 6.67 kJ/mol
C -0.821 1.389 -1.851
C -0.953 0.727 -0.508
O -2.019 0.391 -0.047
C 0.333 0.542 0.297
C 0.053 0.503 1.801
O -0.146 -0.875 2.149
C 0.291 -1.685 1.172
O 0.193 -2.876 1.205
C 0.953 -0.846 0.084
S 0.773 -1.593 -1.552
H -0.677 2.459 -1.691
H -1.726 1.231 -2.430
H 0.046 1.017 -2.394
H 1.037 1.331 0.039
H -0.855 1.034 2.067
H 0.898 0.882 2.376
H 2.013 -0.801 0.343
H 0.610 -2.828 -1.058

CC(=O)[C@H]1COC(=O)[C@@H]1S

1: C1-C2-C4-C5 150°; C7-C9-S10-H18 33°, 0.00
2: C1-C2-C4-C5 -175°; C7-C9-S10-H18 30°, 0.22
3: C1-C2-C4-C5 83°; C7-C9-S10-H18 52°, 2.90
4: C1-C2-C4-C5 169°; C7-C9-S10-H18 51°, 3.44
5: C1-C2-C4-C5 70°; C7-C9-S10-H18 173°, 4.49

18
CC(=O)[C@H]1COC(=O)[C@@H]1S conformer 1, 0.00 kJ/mol
C 2.459 -0.594 0.267
C 1.061 -1.085 0.025
O 0.721 -2.229 0.229
C 0.055 -0.054 -0.462
C -1.048 -0.638 -1.338
O -2.186 0.225 -1.156
C -2.071 0.918 -0.006
O -2.891 1.696 0.381
C -0.772 0.526 0.687
S 0.002 1.906 1.551
H 2.438 0.292 0.904
H 2.906 -0.294 -0.682
H 3.056 -1.374 0.727
H 0.562 0.765 -0.975
H -1.306 -1.644 -1.014
H -0.805 -0.635 -2.396
H -1.022 -0.273 1.391
H -1.160 2.492 1.868

18
CC(=O)[C@H]1COC(=O)[C@@H]1S conformer 2, 0.22 kJ/mol
C 2.263 0.799 0.404
C 1.054 0.314 1.153
O 0.889 0.530 2.334
C 0.028 -0.477 0.363
C -1.219 -0.816 1.172
O -2.266 -1.004 0.201
C -1.947 -0.407 -0.962
O -2.661 -0.407 -1.920
C -0.576 0.252 -0.837
S 0.368 0.135 -2.371
H 1.964 1.541 -0.338
H 2.728 -0.022 -0.141
H 2.970 1.241 1.098
H 0.505 -1.392 -0.000
H -1.492 -0.001 1.838
H -1.132 -1.734 1.743
H -0.755 1.302 -0.587
H -0.721 0.143 -3.152

18
CC(=O)[C@H]1COC(=O)[C@@H]1S conformer 3, 2.90 kJ/mol
C 0.905 -1.776 -1.701
C 1.022 -0.759 -0.598
O 2.004 -0.668 0.103
C -0.178 0.154 -0.395
C -1.237 -0.563 0.462
O -0.893 -0.275 1.818
C -0.126 0.843 1.889
O 0.215 1.333 2.921
C 0.169 1.344 0.486
S -0.958 2.719 0.106
H 0.985 -1.261 -2.660
H -0.066 -2.270 -1.681
H 1.702 -2.508 -1.617
H -0.594 0.433 -1.363
H -1.236 -1.643 0.344
H -2.233 -0.172 0.261
H 1.206 1.652 0.410
H -0.688 3.418 1.215

18
CC(=O)[C@H]1COC(=O)[C@@H]1S conformer 4, 3.44 kJ/mol
C -1.394 1.049 1.768
C -1.221 0.794 0.295
O -1.691 1.518 -0.551
C -0.422 -0.452 -0.076
C -0.515 -0.797 -1.561
O 0.619 -0.189 -2.196
C 1.557 0.151 -1.295
O 2.614 0.628 -1.586
C 1.073 -0.177 0.109
S 1.910 -1.676 0.699
H -2.137 0.348 2.153
H -1.743 2.064 1.931
H -0.470 0.870 2.317
H -0.756 -1.277 0.555
H -1.406 -0.380 -2.020
H -0.461 -1.871 -1.727
H 1.293 0.655 0.774
H 3.149 -1.257 0.410